## Tautomers (calculated, isolated molecules, 298.15 K, ±0.016 eV)

{"tautomer_a": "CCC(N)P(C=[N+]([O-])O)c1ccns1", "tautomer_b": "CCC(N)P(C[N+](=O)[O-])c1ccns1", "delta_h_a_to_b_ev": -0.530, "delta_g_a_to_b_ev": -0.498}
{"tautomer_a": "OCCC=C(O)S", "tautomer_b": "O=C(S)CCCO", "delta_h_a_to_b_ev": -0.763, "delta_g_a_to_b_ev": -0.768}
{"tautomer_a": "OCCCC(O)=S", "tautomer_b": "O=C(S)CCCO", "delta_h_a_to_b_ev": -0.170, "delta_g_a_to_b_ev": -0.191}
{"tautomer_a": "C=C(O)C1=CCCC1", "tautomer_b": "CC(=O)C1C=CCC1", "delta_h_a_to_b_ev": -0.320, "delta_g_a_to_b_ev": -0.354}
{"tautomer_a": "CC(=O)C1=CCCC1", "tautomer_b": "CC(=O)C1C=CCC1", "delta_h_a_to_b_ev": 0.155, "delta_g_a_to_b_ev": 0.152}
{"tautomer_a": "CC(O)=C1C=CCC1", "tautomer_b": "CC(=O)C1C=CCC1", "delta_h_a_to_b_ev": -0.234, "delta_g_a_to_b_ev": -0.237}
{"tautomer_a": "C=C(O)C1C=CCC1", "tautomer_b": "CC(=O)C1C=CCC1", "delta_h_a_to_b_ev": -0.503, "delta_g_a_to_b_ev": -0.539}